Calculated bond dissociation enthalpy by substituent (isolated molecules, 298.15 K, ±0.5 kcal/mol)

| substituent | molecule | product | bond dissociation enthalpy (kcal/mol) |
| --- | --- | --- | --- |
| 4-fluorophenyl | Fc1ccc(CC(F)S)cc1 | Fc1ccc([CH]C(F)S)cc1 + [H] | 89.9 |
| 4-pyridyl | FC(S)Cc1ccncc1 | FC(S)[CH]c1ccncc1 + [H] | 91.1 |
| carboxy | O=C(O)CC(F)S | O=C(O)[CH]C(F)S + [H] | 95.1 |
| methoxycarbonyl | COC(=O)CC(F)S | COC(=O)[CH]C(F)S + [H] | 95.2 |
| bromo | FC(S)CBr | FC(S)[CH]Br + [H] | 98.7 |
| aminomethyl | NCCC(F)S | NC[CH]C(F)S + [H] | 99.4 |
| carboxymethyl | O=C(O)CCC(F)S | O=C(O)C[CH]C(F)S + [H] | 101.3 |
| H | CC(F)S | [CH2]C(F)S + [H] | 102.1 |

| substituent | molecule | product | bond dissociation enthalpy (kcal/mol) |
| --- | --- | --- | --- |
| 4-cyanophenyl | C=CC(CCO)OC(=O)Cc1ccc(C#N)cc1 | C=CC(CCO)O[C]=O + [CH2]c1ccc(C#N)cc1 | 80.9 |
| 4-methoxyphenyl | C=CC(CCO)OC(=O)Cc1ccc(OC)cc1 | C=CC(CCO)O[C]=O + [CH2]c1ccc(OC)cc1 | 81.2 |
| hydroxy | C=CC(CCO)OC(=O)CO | C=CC(CCO)O[C]=O + [CH2]O | 91.2 |
| 2-oxopropyl | C=CC(CCO)OC(=O)CCC(C)=O | C=CC(CCO)O[C]=O + [CH2]CC(C)=O | 92.8 |
| H | C=CC(CCO)OC(C)=O | C=CC(CCO)O[C]=O + [CH3] | 94.9 |
| methylsulfonyl | C=CC(CCO)OC(=O)CS(C)(=O)=O | C=CC(CCO)O[C]=O + [CH2]S(C)(=O)=O | 95.8 |

| substituent | molecule | product | bond dissociation enthalpy (kcal/mol) |
| --- | --- | --- | --- |
| formyl | CC(=O)NCOCC=O | CC(=O)NCO[CH]C=O + [H] | 84.1 |
| methoxycarbonyl | COC(=O)COCNC(C)=O | COC(=O)[CH]OCNC(C)=O + [H] | 85.8 |
| nitro | CC(=O)NCOC[N+](=O)[O-] | CC(=O)NCO[CH][N+](=O)[O-] + [H] | 94.3 |
| methyl | CCOCNC(C)=O | C[CH]OCNC(C)=O + [H] | 95.4 |
| isopropyl | CC(=O)NCOCC(C)C | CC(=O)NCO[CH]C(C)C + [H] | 96.2 |
| propargyl | C#CCCOCNC(C)=O | C#CC[CH]OCNC(C)=O + [H] | 96.5 |
| methylsulfonyl | CC(=O)NCOCS(C)(=O)=O | CC(=O)NCO[CH]S(C)(=O)=O + [H] | 96.9 |
| methoxy | COCOCNC(C)=O | CO[CH]OCNC(C)=O + [H] | 97.4 |